Bonds broken and formed, calculated (gas phase, 298.15 K, bond dissociation enthalpies in kcal/mol, ±0.6 kcal/mol)

CC#CCN(C)C=C[Si](C)(C)C + Br -> C[Si](C)(C)C=CBr + CC#CCNC; broken C-N in CC#CCN(C)C=C[Si](C)(C)C 96.3, Br-H in Br 87.2; formed C-Br in C[Si](C)(C)C=CBr 77.7, N-H in CC#CCNC 95.9; ΔH 183.5 - 173.6 = 9.9 kcal/mol

CC(=O)c1nc(C=O)c[nH]1 + OO -> CC(=O)c1nc(O)c[nH]1 + O=CO; broken C-C in CC(=O)c1nc(C=O)c[nH]1 104.5, O-O in OO 50.1; formed C-O in CC(=O)c1nc(O)c[nH]1 117.3, C-O in O=CO 109.2; ΔH 154.6 - 226.5 = -71.9 kcal/mol

CCCCc1cccc(CN)c1 + CCl -> CCCCC + NCc1cccc(Cl)c1; broken C-C in CCCCc1cccc(CN)c1 102.6, C-Cl in CCl 83.6; formed C-C in CCCCC 89.3, C-Cl in NCc1cccc(Cl)c1 97.0; ΔH 186.2 - 186.3 = -0.1 kcal/mol

C=C(C)C(N)COC(C)=O + ClCl -> Cl + C=C(C)C(N)C(Cl)OC(C)=O; broken H-C in C=C(C)C(N)COC(C)=O 99.1, Cl-Cl in ClCl 57.8; formed H-Cl in Cl 103.0, C-Cl in C=C(C)C(N)C(Cl)OC(C)=O 84.3; ΔH 156.9 - 187.3 = -30.4 kcal/mol